Computed geometry and vibrations (gas phase, Å, at the energy minimum)

C=C[C@@H]1CCC[C@H](C(C)C)O1, C10H18O

Frequencies (harmonic, cm-1): 53, 87, 123, 129, 169, 210, 229, 256, 281, 326, 357, 396, 418, 442, 457, 505, 543, 601, 667, 835, 849, 884, 911, 932, 933, 939, 945, 976, 1002, 1014, 1030, 1035, 1081, 1113, 1120, 1158, 1160, 1189, 1203, 1218, 1242, 1286, 1307, 1316, 1332, 1340, 1356, 1374, 1381, 1388, 1400, 1405, 1418, 1423, 1452, 1477, 1485, 1495, 1499, 1501, 1512, 1523, 1696, 2930, 2936, 3022, 3025, 3029, 3031, 3033, 3036, 3080, 3089, 3096, 3098, 3104, 3123, 3139, 3151, 3165, 3255
Zero-point energy: 7.174 eV
Entropy at 298.15 K (vibrations below 60 cm^-1 counted as 60): 441.7 J/(mol K)
Rotational constants (GHz): 1.565, 0.822, 0.572

29
C=C[C@@H]1CCC[C@H](C(C)C)O1
H -2.891 3.503 -0.586
H 0.671 -2.481 0.373
H 2.753 1.376 -0.131
H 1.133 -0.413 -0.900
H -1.649 -2.923 -0.507
H -0.717 0.355 -2.056
H -1.492 2.755 0.374
C -2.077 -0.842 -0.914
C -1.297 0.452 -1.125
C -1.110 -2.007 -0.749
H -2.918 1.576 -2.067
C 2.168 1.452 0.788
H 3.394 -0.551 2.074
H 0.983 0.201 2.062
H 2.284 -1.875 1.743
C -0.079 -1.691 0.330
C 1.562 0.098 1.139
H 1.397 2.203 0.638
C -2.206 1.633 -1.251
C 2.665 -0.931 1.359
H 3.194 -1.132 0.425
H -0.565 -1.638 1.309
H -0.593 -2.182 -1.697
C -2.196 2.689 -0.442
O -0.399 0.668 -0.055
H -2.750 -1.006 -1.757
H -2.688 -0.724 -0.016
C 0.588 -0.351 0.057
H 2.835 1.788 1.582

N#CC[C@@H]1CCN1, C5H8N2

Frequencies (harmonic, cm-1): 71, 119, 170, 319, 373, 421, 502, 660, 777, 832, 899, 936, 958, 974, 1026, 1040, 1118, 1124, 1158, 1217, 1232, 1267, 1274, 1307, 1358, 1387, 1405, 1476, 1494, 1532, 2296, 3020, 3032, 3065, 3088, 3108, 3116, 3160, 3534
Zero-point energy: 3.462 eV
Entropy at 298.15 K (vibrations below 60 cm^-1 counted as 60): 345.1 J/(mol K)
Rotational constants (GHz): 7.631, 1.525, 1.349

15
N#CC[C@@H]1CCN1
H -0.928 2.576 -0.093
C -0.090 1.883 -0.106
H -0.099 -1.951 -1.372
C 0.344 -0.162 -0.248
H 1.430 -0.288 -0.278
N -0.159 0.864 -1.183
C -0.082 0.739 0.924
C -0.336 -1.514 -0.402
H -1.082 0.492 1.273
N 0.455 -3.127 1.501
H 0.847 2.443 -0.096
C 0.091 -2.435 0.650
H 0.595 0.819 1.768
H 0.431 1.041 -1.984
H -1.416 -1.381 -0.352

C[S@@](=O)C[C@@H](C#N)CN, C5H10N2OS

Frequencies (harmonic, cm-1): 50, 88, 149, 155, 180, 213, 240, 260, 306, 328, 375, 377, 451, 532, 596, 687, 706, 800, 874, 906, 955, 963, 997, 1015, 1085, 1099, 1138, 1159, 1224, 1292, 1300, 1335, 1353, 1372, 1424, 1442, 1457, 1474, 1508, 1668, 2291, 3029, 3044, 3055, 3066, 3102, 3125, 3152, 3161, 3492, 3598
Zero-point energy: 4.194 eV
Entropy at 298.15 K (vibrations below 60 cm^-1 counted as 60): 420.2 J/(mol K)
Rotational constants (GHz): 1.739, 1.126, 0.806

19
C[S@@](=O)C[C@@H](C#N)CN
S 0.685 -0.024 1.382
C -1.284 1.144 -0.848
H -1.305 -0.838 -1.655
H 2.657 -0.605 2.512
H 1.848 -2.055 1.863
C 0.199 -0.842 -0.159
H -2.225 1.346 -1.358
H -0.439 2.468 -2.144
H -1.335 1.614 0.137
N -0.176 1.623 -1.659
H 2.782 -0.972 0.771
C -1.168 -0.381 -0.673
H 0.600 1.851 -1.048
O 1.176 1.328 0.999
H 0.196 -1.917 0.021
C -2.241 -0.872 0.199
C 2.145 -1.030 1.652
H 0.967 -0.588 -0.890
N -3.081 -1.249 0.898

C[S@@](=O)C[C@H](C#N)CN, C5H10N2OS

Frequencies (harmonic, cm-1): 52, 109, 116, 138, 194, 213, 240, 261, 290, 304, 371, 374, 422, 536, 638, 703, 735, 792, 882, 899, 931, 957, 970, 1032, 1061, 1099, 1142, 1155, 1247, 1261, 1321, 1337, 1356, 1386, 1421, 1443, 1457, 1474, 1502, 1664, 2292, 3034, 3046, 3054, 3056, 3104, 3123, 3153, 3162, 3506, 3613
Zero-point energy: 4.192 eV
Entropy at 298.15 K (vibrations below 60 cm^-1 counted as 60): 422.0 J/(mol K)
Rotational constants (GHz): 2.328, 0.890, 0.720

19
C[S@@](=O)C[C@H](C#N)CN
N -1.004 1.835 -0.638
S -0.469 -1.251 1.088
H 1.675 -0.918 0.125
N 2.186 1.079 -2.655
H -1.858 -0.046 -1.160
C 0.275 -0.147 -1.341
H -1.365 1.629 0.285
H -1.196 0.896 -2.494
H 0.144 -1.123 -1.815
C 0.747 -0.346 0.102
C -1.050 0.630 -1.449
H 0.896 0.619 0.588
C 0.563 -1.395 2.547
H 1.417 -2.034 2.330
O -1.550 -0.290 1.433
H -0.056 -1.847 3.317
C 1.339 0.548 -2.075
H 0.879 -0.400 2.855
H -1.575 2.562 -1.042

C[S@@](=O)/C=C/[C@@H](C=O)C(F)F, C6H8F2O2S

Frequencies (harmonic, cm-1): 32, 61, 91, 95, 120, 160, 166, 200, 227, 290, 313, 348, 376, 406, 509, 548, 677, 682, 697, 768, 801, 885, 948, 955, 978, 993, 1052, 1073, 1119, 1128, 1185, 1224, 1258, 1324, 1334, 1345, 1398, 1422, 1444, 1454, 1472, 1685, 1786, 2954, 3003, 3045, 3134, 3136, 3153, 3162, 3207
Zero-point energy: 3.709 eV
Entropy at 298.15 K (vibrations below 60 cm^-1 counted as 60): 463.0 J/(mol K)
Rotational constants (GHz): 1.532, 0.510, 0.454

19
C[S@@](=O)/C=C/[C@@H](C=O)C(F)F
H 2.723 -0.561 1.850
H -0.097 -0.974 -1.448
C 1.681 -0.460 1.557
H 2.237 -0.493 -1.875
F 0.915 -1.165 2.434
C 1.429 -0.945 0.147
O 3.463 0.202 -0.439
C 0.048 -0.730 -0.399
C 2.461 -0.356 -0.804
H 1.626 -2.025 0.146
C -1.011 -0.269 0.257
H -3.638 1.910 -0.951
H -1.035 -0.006 1.306
C -2.713 1.628 -0.455
H -1.858 2.097 -0.937
F 1.334 0.845 1.685
O -2.256 -0.429 -2.050
H -2.759 1.886 0.602
S -2.550 -0.155 -0.625

C[S@@](=O)/C=C/[C@H](C=O)C(F)F, C6H8F2O2S

Frequencies (harmonic, cm-1): 33, 62, 87, 108, 113, 155, 163, 199, 233, 268, 316, 350, 371, 447, 495, 536, 676, 683, 694, 769, 802, 887, 949, 955, 979, 995, 1052, 1072, 1118, 1127, 1188, 1225, 1258, 1324, 1333, 1348, 1398, 1423, 1444, 1454, 1472, 1685, 1784, 2956, 3006, 3045, 3133, 3137, 3153, 3161, 3208
Zero-point energy: 3.709 eV
Entropy at 298.15 K (vibrations below 60 cm^-1 counted as 60): 463.2 J/(mol K)
Rotational constants (GHz): 1.623, 0.507, 0.430

19
C[S@@](=O)/C=C/[C@H](C=O)C(F)F
C -2.125 -0.476 0.773
H 1.266 -1.147 -3.060
O -1.706 0.258 3.400
H -3.046 -0.323 1.329
O 2.923 0.718 -0.528
H 2.812 -0.283 -3.280
C 1.879 -0.311 -2.725
H -0.021 1.254 2.933
H 1.010 1.152 0.678
C -0.916 0.698 2.606
H 1.344 0.631 -2.818
H 0.016 -1.390 -0.719
F -2.412 -0.444 -0.557
C -1.076 0.564 1.098
C 0.263 0.397 0.441
F -1.668 -1.722 1.053
H -1.484 1.530 0.771
S 2.308 -0.545 -0.994
C 0.633 -0.562 -0.400